Relaxed molecules: computed positions (bohr); atoms in no particular order

Positions:
N1 -1.000 -0.120 -2.576
C2 1.792 -2.184 0.444
O3 0.522 1.217 -3.684
F4 -2.451 3.273 1.508
C5 -0.196 1.970 1.535
H6 0.343 1.587 3.480
H7 -2.194 -1.518 0.897
H8 1.232 3.112 0.599
O9 -2.771 -1.237 -3.535
C10 -0.546 -0.517 0.183
H11 2.433 -3.147 -1.286
O12 2.842 -2.437 2.438

Bonds of each atom but hydrogen, with their lengths:
N1: O3 2.309, O9 2.303, C10 2.824
C2: C10 2.883, H11 2.081, O12 2.268
O3: N1 2.309
F4: C5 2.605
C5: F4 2.605, H6 2.054, H8 2.054, C10 2.852
O9: N1 2.303
C10: N1 2.824, C2 2.883, C5 2.852, H7 2.056
O12: C2 2.268

Double bonds: N1=O9, C2=O12

SMILES: O=C[C@@H](CF)[N+](=O)[O-]

Atoms in the order of the SMILES: O12, C2, C10, C5, F4, N1, O9, O3

---

Positions:
H1 3.407 -2.090 -1.685
O2 3.112 2.908 -4.401
H3 -5.109 0.903 -4.086
C4 1.994 0.004 1.520
H5 -4.708 -2.781 1.712
H6 -4.465 1.754 1.457
C7 -4.502 -0.796 -3.096
H8 5.340 -0.887 3.690
O9 -0.595 -3.061 -3.496
C10 2.093 1.405 -3.076
H11 -5.397 -2.448 -3.933
H12 3.617 3.573 2.657
H13 5.252 0.580 -0.881
C14 3.330 -0.137 -1.039
H15 0.791 2.803 4.249
H16 0.684 3.882 1.101
Si17 -5.555 -0.533 0.301
C18 -1.710 -1.094 -3.315
H19 2.482 -1.565 5.263
C20 3.423 -1.604 3.433
H21 -8.335 -0.382 0.342
H22 3.550 -3.563 2.814
H23 0.102 -0.800 1.315
O24 -0.553 1.212 -3.277
C25 1.751 2.724 2.429

Bonds of each atom but hydrogen, with their lengths:
O2: C10 2.248
C4: C14 2.890, C20 2.879, H23 2.066, C25 2.878
C7: H3 2.058, H11 2.057, Si17 3.566, C18 2.816
O9: C18 2.268
C10: O2 2.248, C14 2.839, O24 2.661
C14: H1 2.059, C4 2.890, C10 2.839, H13 2.057
Si17: H5 2.786, H6 2.785, C7 3.566, H21 2.784
C18: C7 2.816, O9 2.268, O24 2.580
C20: C4 2.879, H8 2.063, H19 2.058, H22 2.058
O24: C10 2.661, C18 2.580
C25: C4 2.878, H12 2.063, H15 2.059, H16 2.060

Double bonds: O2=C10, O9=C18

SMILES: CC(C)CC(=O)OC(=O)C[SiH3]

Atoms in the order of the SMILES: C20, C4, C25, C14, C10, O2, O24, C18, O9, C7, Si17

---

Positions:
O1 -0.356 2.394 3.534
C2 -3.648 -1.208 -0.676
H3 -0.241 -2.385 -2.641
H4 1.334 1.953 -2.412
F5 7.708 4.510 -0.838
H6 0.778 5.448 1.444
O7 0.130 -1.470 5.180
C8 1.694 1.868 -0.389
C9 -0.877 -2.149 -0.691
H10 2.892 -1.844 0.835
C11 1.174 -0.715 0.746
H12 -6.114 -4.513 0.440
C13 -1.839 -4.705 0.333
F14 5.503 2.983 -3.899
H15 -4.268 0.008 -2.215
H16 -4.749 -4.689 -2.618
H17 -0.934 -6.407 -0.377
C18 -4.481 -4.004 -0.697
C19 5.389 4.012 -1.591
H20 -1.819 -4.720 2.389
C21 0.306 -0.082 3.408
O22 4.308 2.470 0.095
C23 -0.037 3.594 1.133
F24 4.141 6.200 -1.854
H25 -4.127 -0.325 1.127
H26 -1.875 3.774 0.224

Bonds of each atom but hydrogen, with their lengths:
O1: C21 2.566, C23 2.703
C2: C9 2.926, H15 2.057, C18 2.918, H25 2.064
F5: C19 2.489
O7: C21 2.258
C8: H4 2.057, C11 2.869, O22 2.726, C23 2.880
C9: C2 2.926, H3 2.065, C11 2.886, C13 2.917
C11: C8 2.869, C9 2.886, H10 2.058, C21 2.871
C13: C9 2.917, H17 2.054, C18 2.921, H20 2.056
F14: C19 2.530
C18: C2 2.918, H12 2.054, C13 2.921, H16 2.057
C19: F5 2.489, F14 2.530, O22 2.528, F24 2.533
C21: O1 2.566, O7 2.258, C11 2.871
O22: C8 2.726, C19 2.528
C23: O1 2.703, H6 2.049, C8 2.880, H26 2.058
F24: C19 2.533

Double bond: O7=C21

SMILES: O=C1OC[C@@H](OC(F)(F)F)[C@@H]1C1CCC1

Atoms in the order of the SMILES: O7, C21, O1, C23, C8, O22, C19, F14, F5, F24, C11, C9, C13, C18, C2

---

Positions:
H1 -3.455 1.613 -3.002
H2 -4.619 1.109 1.554
H3 5.939 -0.083 0.333
H4 0.788 3.107 -3.602
H5 -4.636 -3.532 1.951
C6 4.427 0.164 -1.041
C7 -2.076 1.351 -1.510
C8 -3.887 -2.630 0.258
O9 3.550 -2.285 -1.638
C10 -0.992 0.025 2.857
H11 2.717 0.679 4.053
H12 -1.544 -0.738 4.677
H13 -5.370 -2.615 -1.172
C14 1.373 0.816 2.513
C15 2.348 1.857 0.068
H16 2.002 -2.094 -2.569
H17 -2.319 -3.772 -0.435
C18 0.280 2.187 -1.842
H19 5.221 1.089 -2.713
H20 3.241 3.693 0.417
C21 -2.983 0.059 0.843

Bonds of each atom but hydrogen, with their lengths:
C6: H3 2.058, O9 2.669, C15 2.901, H19 2.069
C7: H1 2.048, C18 2.522, C21 2.833
C8: H5 2.059, H13 2.060, H17 2.060, C21 2.897
O9: C6 2.669, H16 1.816
C10: H12 2.049, C14 2.517, C21 2.832
C14: C10 2.517, H11 2.049, C15 2.831
C15: C6 2.901, C14 2.831, C18 2.834, H20 2.071
C18: H4 2.050, C7 2.522, C15 2.834
C21: H2 2.070, C7 2.833, C8 2.897, C10 2.832

Double bonds: C7=C18, C10=C14

SMILES: C[C@H]1C=C[C@@H](CO)C=C1

Atoms in the order of the SMILES: C8, C21, C10, C14, C15, C6, O9, C18, C7

---

Positions:
C1 3.240 -3.673 4.394
C2 -0.672 1.447 0.297
C3 2.921 -2.007 -2.960
H4 -1.837 -5.736 -1.843
C5 -1.872 -4.153 -0.521
H6 -5.084 5.907 1.786
H7 -1.955 -1.903 -6.307
H8 -1.557 1.347 -5.687
Si9 -0.393 -1.300 -1.972
C10 -1.453 5.453 3.538
H11 4.646 0.875 0.675
C12 -3.344 4.838 1.839
H13 -4.232 -0.271 -4.530
C14 3.422 -1.579 3.518
H15 3.894 -0.330 -3.662
C16 1.098 2.249 2.118
H17 -3.839 -3.781 -0.025
H18 3.082 -5.510 5.183
H19 -1.674 7.015 4.841
N20 0.730 4.197 3.683
C21 -2.927 2.826 0.209
H22 -4.374 2.334 -1.149
H23 2.855 -3.372 -4.507
C24 -2.209 -0.434 -4.882
H25 -0.873 -4.711 1.188
H26 4.036 -2.838 -1.444
H27 4.733 2.140 3.752
C28 3.636 0.967 2.469

Bonds of each atom but hydrogen, with their lengths:
C1: C14 2.277, H18 2.006
C2: Si9 3.574, C16 2.663, C21 2.645
C3: Si9 3.530, H15 2.062, H23 2.064, H26 2.057
C5: H4 2.063, Si9 3.526, H17 2.062, H25 2.057
Si9: C2 3.574, C3 3.530, C5 3.526, C24 3.538
C10: C12 2.615, H19 2.046, N20 2.523
C12: H6 2.043, C10 2.615, C21 2.623
C14: C1 2.277, C28 2.762
C16: C2 2.663, N20 2.526, C28 2.865
N20: C10 2.523, C16 2.526
C21: C2 2.645, C12 2.623, H22 2.045
C24: H7 2.062, H8 2.060, Si9 3.538, H13 2.060
C28: H11 2.061, C14 2.762, C16 2.865, H27 2.056

Triple bond: C1#C14
Aromatic bonds: C2:C16, C2:C21, C10:C12, C10:N20, C12:C21, C16:N20

SMILES: C#CCc1ncccc1[Si](C)(C)C

Atoms in the order of the SMILES: C1, C14, C28, C16, N20, C10, C12, C21, C2, Si9, C3, C5, C24

---

Positions:
H1 1.137 -0.524 -4.713
H2 -0.789 -2.802 0.207
O3 -2.776 -0.381 -4.813
H4 -3.002 -0.521 -3.015
C5 -0.115 3.223 -3.748
H6 -0.282 1.142 -7.242
P7 0.230 -1.729 4.609
C8 -1.297 -3.526 2.068
C9 3.440 -1.574 3.310
C10 -0.887 1.517 3.816
H11 -3.343 -3.460 2.293
H12 0.165 2.818 5.024
H13 -0.711 -5.495 2.200
H14 4.246 -3.470 3.310
C15 -0.623 2.233 1.175
C16 -0.346 2.752 -1.032
H17 4.620 -0.383 4.505
C18 -0.399 0.762 -5.225
H19 -1.572 4.548 -4.350
H20 3.449 -0.833 1.388
H21 1.719 4.069 -4.167
H22 -2.862 1.633 4.400

Bonds of each atom but hydrogen, with their lengths:
O3: H4 1.818, C18 2.670
C5: C16 2.766, C18 2.884, H19 2.059, H21 2.063
P7: C8 3.467, C9 3.466, C10 3.523
C8: H2 2.060, P7 3.467, H11 2.059, H13 2.059
C9: P7 3.466, H14 2.060, H17 2.059, H20 2.060
C10: P7 3.523, H12 2.064, C15 2.749, H22 2.063
C15: C10 2.749, C16 2.284
C16: C5 2.766, C15 2.284
C18: H1 2.068, O3 2.670, C5 2.884, H6 2.056

Triple bond: C15#C16

SMILES: CP(C)CC#CCCO

Atoms in the order of the SMILES: C9, P7, C8, C10, C15, C16, C5, C18, O3